Conformers, calculated (gas phase, atoms numbered as in the SMILES, hydrogens last, from a machine-learned potential, ±0.004 eV):

Cc1cccc([C@H](N)S(N)(=O)=O)c1:

conformer: shape | ΔE (eV)
1: C5-C6-C7-N8 -159°; C6-C7-N8-H21 57°; C6-C7-S9-N10 58°; C7-S9-N10-H23 -68° | 0.000
2: C5-C6-C7-N8 17°; C6-C7-N8-H21 -65°; C6-C7-S9-N10 61°; C7-S9-N10-H23 -100° | 0.027
3: C5-C6-C7-N8 -165°; C6-C7-N8-H21 -65°; C6-C7-S9-N10 61°; C7-S9-N10-H23 -100° | 0.032
4: C5-C6-C7-N8 -127°; C6-C7-N8-H21 -177°; C6-C7-S9-N10 -58°; C7-S9-N10-H23 -130° | 0.040
5: C5-C6-C7-N8 54°; C6-C7-N8-H21 -177°; C6-C7-S9-N10 -56°; C7-S9-N10-H23 101° | 0.044

Cc1cccc([C@H](OC(N)=O)S(N)(=O)=O)c1:

1: C5-C6-C7-O8 15°; C6-C7-O8-C9 137°; C7-O8-C9-N10 171°; O8-C9-N10-H24 -169°; C6-C7-S12-N13 52° | 0.000
2: C5-C6-C7-O8 12°; C6-C7-O8-C9 -77°; C7-O8-C9-N10 -175°; O8-C9-N10-H24 168°; C6-C7-S12-N13 37°; hydrogen bond N13-H···O11 2.03 Å | 0.016
3: C5-C6-C7-O8 -142°; C6-C7-O8-C9 133°; C7-O8-C9-N10 173°; O8-C9-N10-H24 13°; C6-C7-S12-N13 178° | 0.017
4: C5-C6-C7-O8 -158°; C6-C7-O8-C9 133°; C7-O8-C9-N10 174°; O8-C9-N10-H24 -169°; C6-C7-S12-N13 56° | 0.023
5: C5-C6-C7-O8 -143°; C6-C7-O8-C9 133°; C7-O8-C9-N10 173°; O8-C9-N10-H24 -19°; C6-C7-S12-N13 -66° | 0.034